Computed electron affinities of radicals (gas phase, 298.15 K, ±2 kJ/mol)

| radical | anion | electron affinity (kJ/mol) |
| --- | --- | --- |
| COC(=O)N1CCC([O])C1 | COC(=O)N1CCC([O-])C1 | 229.1 |